**Calculated electron affinities of radicals (isolated molecules, 298.15 K, ±0.017 eV)**

radical,anion,electron affinity (eV)
NC(=S)N[S],NC(=S)N[S-],2.538
NC(=S)[N]S,NC(=S)[N-]S,2.638
[NH]C(=S)NS,[NH-]C(=S)NS,3.046